Calculated bonds broken and formed (gas phase, 298.15 K, bond dissociation enthalpies in kJ/mol, ±2 kJ/mol):

CC(Br)CCCc1ccccc1 + hydrogen bromide, Br -> BrCCc1ccccc1 + CC(C)Br: ΔH 16.9 kJ/mol
  broken: C-C in CC(Br)CCCc1ccccc1 369.8, Br-H in hydrogen bromide, Br 364.7
  formed: C-Br in BrCCc1ccccc1 300.5, C-H in CC(C)Br 417.1